Computed conformers (isolated molecules, atoms numbered as in the SMILES, hydrogens last, ±0.1 kcal/mol):

O=C(O)C/C(=C/[C@@H]1CO1)C1CC1:

conformer: shape | ΔE (kcal/mol)
- 1: O1-C2-O3-H13 1°; O1-C2-C4-C5 7°; C2-C4-C5-C6 -115°; C5-C6-C7-C8 -156°; C4-C5-C10-C11 61° | 0.00
- 2: O1-C2-O3-H13 -1°; O1-C2-C4-C5 -4°; C2-C4-C5-C6 117°; C5-C6-C7-C8 -141°; C4-C5-C10-C11 -64° | 0.45
- 3: O1-C2-O3-H13 -1°; O1-C2-C4-C5 105°; C2-C4-C5-C6 -99°; C5-C6-C7-C8 -154°; C4-C5-C10-C11 61° | 1.04
- 4: O1-C2-O3-H13 1°; O1-C2-C4-C5 130°; C2-C4-C5-C6 126°; C5-C6-C7-C8 -143°; C4-C5-C10-C11 -61° | 1.29

O=C(O)C/C(=C\[C@@H]1CO1)C1CC1:

- 1: O1-C2-O3-H13 178°; O1-C2-C4-C5 -98°; C2-C4-C5-C6 -102°; C5-C6-C7-C8 107°; C4-C5-C10-C11 88°; hydrogen bond O3-H···O9 1.79 Å | 0.00
- 2: O1-C2-O3-H13 -1°; O1-C2-C4-C5 -17°; C2-C4-C5-C6 89°; C5-C6-C7-C8 -150°; C4-C5-C10-C11 82° | 0.62
- 3: O1-C2-O3-H13 1°; O1-C2-C4-C5 -4°; C2-C4-C5-C6 -82°; C5-C6-C7-C8 82°; C4-C5-C10-C11 81° | 0.69
- 4: O1-C2-O3-H13 -1°; O1-C2-C4-C5 -17°; C2-C4-C5-C6 88°; C5-C6-C7-C8 106°; C4-C5-C10-C11 82° | 1.63
- 5: O1-C2-O3-H13 178°; O1-C2-C4-C5 100°; C2-C4-C5-C6 98°; C5-C6-C7-C8 50°; C4-C5-C10-C11 86°; hydrogen bond O3-H···O9 1.83 Å | 1.84